# Computed conformers (isolated molecules, atoms numbered as in the SMILES, hydrogens last, machine-learned potential, ±0.1 kcal/mol)

## CC(C)(C)CC(N)(N)C#N

conformer,shape,relative energy (kcal/mol)
1,C1-C2-C5-C6 76°; C2-C5-C6-N7 -171°; C5-C6-N7-H22 -53°; C5-C6-N8-H24 -65°,0.00
2,C1-C2-C5-C6 46°; C2-C5-C6-N7 54°; C5-C6-N7-H22 175°; C5-C6-N8-H24 -58°,0.74
3,C1-C2-C5-C6 -65°; C2-C5-C6-N7 61°; C5-C6-N7-H22 -62°; C5-C6-N8-H24 -70°,1.16
4,C1-C2-C5-C6 -49°; C2-C5-C6-N7 -175°; C5-C6-N7-H22 50°; C5-C6-N8-H24 -50°,1.71
5,C1-C2-C5-C6 -47°; C2-C5-C6-N7 -52°; C5-C6-N7-H22 80°; C5-C6-N8-H24 -45°,2.23

## CC(C)(C)C[C@H](N)C#N

conformer,shape,relative energy (kcal/mol)
1,C1-C2-C5-C6 61°; C2-C5-C6-N7 -162°; C5-C6-N7-H22 -61°,0.00
2,C1-C2-C5-C6 -43°; C2-C5-C6-N7 -63°; C5-C6-N7-H22 -178°,0.19
3,C1-C2-C5-C6 62°; C2-C5-C6-N7 -165°; C5-C6-N7-H22 65°,1.47
4,C1-C2-C5-C6 -61°; C2-C5-C6-N7 -163°; C5-C6-N7-H22 57°,1.81
5,C1-C2-C5-C6 173°; C2-C5-C6-N7 -88°; C5-C6-N7-H22 66°,2.10

## CC(C)[C@](N)(C#N)CC(C)(C)C

conformer,shape,relative energy (kcal/mol)
1,C1-C2-C4-N5 -178°; C2-C4-N5-H20 -62°; C2-C4-C8-C9 -168°; C4-C8-C9-C10 79°,0.00
2,C1-C2-C4-N5 64°; C2-C4-N5-H20 -67°; C2-C4-C8-C9 56°; C4-C8-C9-C10 164°,0.65
3,C1-C2-C4-N5 -179°; C2-C4-N5-H20 62°; C2-C4-C8-C9 -170°; C4-C8-C9-C10 -48°,1.01
4,C1-C2-C4-N5 -56°; C2-C4-N5-H20 69°; C2-C4-C8-C9 -172°; C4-C8-C9-C10 -47°,1.64
5,C1-C2-C4-N5 59°; C2-C4-N5-H20 68°; C2-C4-C8-C9 -176°; C4-C8-C9-C10 77°,1.71

## CC(C)[C@](N)(C#N)C[C@@H]1CO1

conformer,shape,relative energy (kcal/mol)
1,C1-C2-C4-N5 -178°; C2-C4-N5-H19 -177°; C2-C4-C8-C9 -56°; C4-C8-C9-C10 158°,0.00
2,C1-C2-C4-N5 -177°; C2-C4-N5-H19 63°; C2-C4-C8-C9 -176°; C4-C8-C9-C10 149°,1.54
3,C1-C2-C4-N5 60°; C2-C4-N5-H19 179°; C2-C4-C8-C9 -55°; C4-C8-C9-C10 -93°,1.77
4,C1-C2-C4-N5 -58°; C2-C4-N5-H19 75°; C2-C4-C8-C9 -178°; C4-C8-C9-C10 149°,2.17
5,C1-C2-C4-N5 -178°; C2-C4-N5-H19 44°; C2-C4-C8-C9 -64°; C4-C8-C9-C10 150°,2.18